Conformers of COc1nc(F)ccc1CO (calculated, gas phase, atoms numbered as in the SMILES, hydrogens last, ±0.4 kJ/mol)

conformer  shape                                                    relative energy (kJ/mol)
1          C1-O2-C3-N4 1°; C8-C9-C10-O11 118°; C9-C10-O11-H19 62°   0.00
2          C1-O2-C3-N4 0°; C8-C9-C10-O11 0°; C9-C10-O11-H19 -178°   3.60
3          C1-O2-C3-N4 1°; C8-C9-C10-O11 -10°; C9-C10-O11-H19 -72°  4.44